Enthalpies of homolysis, calculated (isolated molecules, 298.15 K, some bonds left out, machine-learned potential, ±0.6 kcal/mol)

c1ccc(Cc2ccon2)cc1

bond: radicals formed, enthalpy of homolysis (kcal/mol)
- C-C: phenyl radical ([c]1ccccc1) + [CH2]c1ccon1, 94.1
- C-C: benzyl radical ([CH2]c1ccccc1) + [c]1ccon1, 97.3
- C-H: [c]1ccc(Cc2ccon2)cc1 + hydrogen atom ([H]), 113.0
- C-H: [c]1cccc(Cc2ccon2)c1 + hydrogen atom ([H]), 112.7
- C-H: [c]1ccccc1Cc1ccon1 + hydrogen atom ([H]), 112.7
- C-H: [CH](c1ccccc1)c1ccon1 + hydrogen atom ([H]), 84.7
- C-H: [c]1conc1Cc1ccccc1 + hydrogen atom ([H]), 121.6
- C-H: [c]1cc(Cc2ccccc2)no1 + hydrogen atom ([H]), 118.3

OCC1CCCC(Br)C1

- C-O: hydroxyl radical ([OH]) + [CH2]C1CCCC(Br)C1, 94.3
- C-C: [CH2]O + BrC1C[CH]CCC1, 85.9
- C-Br: OCC1C[CH]CCC1 + bromine atom ([Br]), 72.3
- O-H: [O]CC1CCCC(Br)C1 + hydrogen atom ([H]), 104.6
- C-H: O[CH]C1CCCC(Br)C1 + hydrogen atom ([H]), 95.2
- C-H: OC[C]1CCCC(Br)C1 + hydrogen atom ([H]), 97.3
- C-H: OCC1[CH]CCC(Br)C1 + hydrogen atom ([H]), 99.4
- C-H: OCC1C[CH]CC(Br)C1 + hydrogen atom ([H]), 99.1
- C-H: OCC1CCC[C](Br)C1 + hydrogen atom ([H]), 97.6
- C-H: OCC1[CH]C(Br)CCC1 + hydrogen atom ([H]), 96.7

C=Cc1cnc(C=C)cn1

- C-C: vinyl radical ([CH]=C) + C=Cc1cn[c]cn1, 113.4
- C-H: [CH]=Cc1cnc(C=C)cn1 + hydrogen atom ([H]), 112.6
- C-H: C=[C]c1cnc(C=C)cn1 + hydrogen atom ([H]), 103.9
- C-H: C=Cc1[c]nc(C=C)cn1 + hydrogen atom ([H]), 106.5

CC(C)N1CCC(C(N)=O)CC1=O

- C-C: methyl radical ([CH3]) + C[CH]N1CCC(C(N)=O)CC1=O, 83.7
- C-N: isopropyl radical (C[CH]C) + NC(=O)C1CC[N]C(=O)C1, 91.4
- C-C: CC(C)N1CC[CH]CC1=O + N[C]=O, 85.6
- C-N: CC(C)N1CCC([C]=O)CC1=O + amino radical ([NH2]), 99.8
- C-H: [CH2]C(C)N1CCC(C(N)=O)CC1=O + hydrogen atom ([H]), 101.5
- C-H: C[C](C)N1CCC(C(N)=O)CC1=O + hydrogen atom ([H]), 96.2
- C-H: CC(C)N1[CH]CC(C(N)=O)CC1=O + hydrogen atom ([H]), 90.5
- C-H: CC(C)N1C[CH]C(C(N)=O)CC1=O + hydrogen atom ([H]), 98.4
- C-H: CC(C)N1CC[C](C(N)=O)CC1=O + hydrogen atom ([H]), 91.7
- N-H: CC(C)N1CCC(C([NH])=O)CC1=O + hydrogen atom ([H]), 112.9
- C-H: CC(C)N1CCC(C(N)=O)[CH]C1=O + hydrogen atom ([H]), 93.8

CC(C)(C)N(C(=O)NC1CNCO1)c1cncnn1

- C-C: methyl radical ([CH3]) + C[C](C)N(C(=O)NC1CNCO1)c1cncnn1, 78.0
- C-N: tert-butyl radical (C[C](C)C) + O=C([N]c1cncnn1)NC1CNCO1, 76.4
- C-N: CC(C)(C)[N]c1cncnn1 + O=[C]NC1CNCO1, 78.0
- C-N: CC(C)(C)N([C]=O)c1cncnn1 + [NH]C1CNCO1, 91.7
- C-N: CC(C)(C)N(C([NH])=O)c1cncnn1 + [CH]1CNCO1, 91.2
- C-N: CC(C)(C)[N]C(=O)NC1CNCO1 + [c]1cncnn1, 94.2
- C-H: [CH2]C(C)(C)N(C(=O)NC1CNCO1)c1cncnn1 + hydrogen atom ([H]), 100.5
- N-H: CC(C)(C)N(C(=O)[N]C1CNCO1)c1cncnn1 + hydrogen atom ([H]), 101.5
- C-H: CC(C)(C)N(C(=O)N[C]1CNCO1)c1cncnn1 + hydrogen atom ([H]), 94.2
- C-H: CC(C)(C)N(C(=O)NC1[CH]NCO1)c1cncnn1 + hydrogen atom ([H]), 96.5
- N-H: CC(C)(C)N(C(=O)NC1C[N]CO1)c1cncnn1 + hydrogen atom ([H]), 93.1
- C-H: CC(C)(C)N(C(=O)NC1CN[CH]O1)c1cncnn1 + hydrogen atom ([H]), 95.1
- C-H: CC(C)(C)N(C(=O)NC1CNCO1)c1[c]ncnn1 + hydrogen atom ([H]), 103.5
- C-H: CC(C)(C)N(C(=O)NC1CNCO1)c1cn[c]nn1 + hydrogen atom ([H]), 110.5

CC(=O)C1CCCC(S)O1

- C-C: methyl radical ([CH3]) + O=[C]C1CCCC(S)O1, 85.3
- C-C: acetyl radical (C[C]=O) + SC1CCC[CH]O1, 80.5
- C-S: CC(=O)C1CCC[CH]O1 + sulfanyl radical ([SH]), 72.3
- C-H: [CH2]C(=O)C1CCCC(S)O1 + hydrogen atom ([H]), 95.1
- C-H: CC(=O)C1[CH]CCC(S)O1 + hydrogen atom ([H]), 100.4
- C-H: CC(=O)C1C[CH]CC(S)O1 + hydrogen atom ([H]), 99.2
- C-H: CC(=O)C1CC[CH]C(S)O1 + hydrogen atom ([H]), 98.3
- C-H: CC(=O)C1CCC[C](S)O1 + hydrogen atom ([H]), 92.5
- S-H: CC(=O)C1CCCC([S])O1 + hydrogen atom ([H]), 87.7

COC(=O)c1cc(-c2ccccc2)n[nH]1

- C-O: methyl radical ([CH3]) + [O]C(=O)c1cc(-c2ccccc2)n[nH]1, 90.4
- C-O: methoxy radical (C[O]) + O=[C]c1cc(-c2ccccc2)n[nH]1, 101.9
- C-C: CO[C]=O + [c]1cc(-c2ccccc2)n[nH]1, 115.3
- C-C: COC(=O)c1c[c]n[nH]1 + phenyl radical ([c]1ccccc1), 124.7
- C-H: [CH2]OC(=O)c1cc(-c2ccccc2)n[nH]1 + hydrogen atom ([H]), 99.5
- C-H: COC(=O)c1[c]c(-c2ccccc2)n[nH]1 + hydrogen atom ([H]), 120.8
- C-H: COC(=O)c1cc(-c2[c]cccc2)n[nH]1 + hydrogen atom ([H]), 112.4
- C-H: COC(=O)c1cc(-c2c[c]ccc2)n[nH]1 + hydrogen atom ([H]), 112.6
- C-H: COC(=O)c1cc(-c2cc[c]cc2)n[nH]1 + hydrogen atom ([H]), 112.9
- N-H: COC(=O)C1=CC(c2ccccc2)=N[N]1 + hydrogen atom ([H]), 104.1

CN(C)C1CC(S)C(C(N)=O)CO1

- C-N: methyl radical ([CH3]) + C[N]C1CC(S)C(C(N)=O)CO1, 81.1
- C-N: C[N]C + NC(=O)C1CO[CH]CC1S, 82.4
- C-S: CN(C)C1C[CH]C(C(N)=O)CO1 + sulfanyl radical ([SH]), 74.8
- C-C: CN(C)C1CC(S)[CH]CO1 + N[C]=O, 87.5
- C-N: CN(C)C1CC(S)C([C]=O)CO1 + amino radical ([NH2]), 99.9
- C-H: [CH2]N(C)C1CC(S)C(C(N)=O)CO1 + hydrogen atom ([H]), 94.9
- C-H: CN(C)[C]1CC(S)C(C(N)=O)CO1 + hydrogen atom ([H]), 92.6
- C-H: CN(C)C1[CH]C(S)C(C(N)=O)CO1 + hydrogen atom ([H]), 100.8
- C-H: CN(C)C1C[C](S)C(C(N)=O)CO1 + hydrogen atom ([H]), 92.4
- S-H: CN(C)C1CC([S])C(C(N)=O)CO1 + hydrogen atom ([H]), 88.7
- N-H: CN(C)C1CC(S)C(C([NH])=O)CO1 + hydrogen atom ([H]), 112.3